Calculated acidities (isolated molecules, 298.15 K, machine-learned potential, ±0.5 kcal/mol):

**CC1CCC(S)CC1F**

ion formed: atom; deprotonation enthalpy (kcal/mol)
CC1CCC([S-])CC1F: S; 348.5

**C#CC1CCCC1C**

[C-]#CC1CCCC1C: C; 379.2